**Molecules heated until they break, 1.5 ps at each temperature, calculated**

| SMILES | first breaks at (K) | bonds broken | pieces |
| --- | --- | --- | --- |
| FC(F)(F)NNC#CC12CC3CC(C1)CC(C#CNNC(F)(F)F)(C3)C2 | 3200 | 2 N–N | C15H17F3N3 and CHF3N |
| N#CNNC(F)(F)B1N(C(F)(F)NNC#N)B(C(F)(F)NNC#N)N(C(F)(F)NNC#N)B(C(F)(F)NNC#N)N1C(F)(F)NNC#N | 2500 | 2 C–F and N–H | C12H11B3F11N21 and HF |
| FC(F)(F)C(F)(F)SB1N(SC(F)(F)C(F)(F)F)B(SC(F)(F)C(F)(F)F)N(SC(F)(F)C(F)(F)F)B(SC(F)(F)C(F)(F)F)N1SC(F)(F)C(F)(F)F | 3200 | 3 B–N, B–S, C–F and 2 C–S | C4B2F11N2S3, C2BF5NS2, 2 C2F5 and C2F4S |
| ONC12CC(C34CC([SiH2][SiH2]SC(F)(F)P)(C3)C4)(C1)C2 | 2500 | 2 C–C and N–O | C11H19F2NPSSi2 and HO |
| C=COC(=O)[SiH](PS)SSC(C)(C)C | 2500 | C–O and C–Si | C6H15OPS3Si and CO (carbon monoxide) |
| BNC(=O)NOC(=O)C12CC3CC(C1)CC(C(=O)ONC(=O)NB)(C3)C2 | 4000 | B–H, 3 C–C, C–H, C–N and 2 N–O | C12H17BN2O3, BH3N, CHNO, CO2 (carbon dioxide) and H |
| N#CNC(=O)/N=N/C(F)(F)B1NB(C(F)(F)/N=N/C(=O)NC#N)N(C(F)(F)/N=N/C(=O)NC#N)BN1C(F)(F)/N=N/C(=O)NC#N | 2500 | 6 C–N | C8H4B3F8N11O2, 2 CHN2, 2 N2 and 2 CO (carbon monoxide) |
| CSSC12CC(C34CC(c5ccc(NNSP)cc5)(C3)C4)(C1)C2 | 3200 | 3 C–C, N–S and P–H | C17H21N2S2, PHS and H |
| N#CC(=O)ONc1c(N=NC(=O)NC#CC2CCCCC2)c([N+](=O)[O-])c([SiH2]OOC(=O)C=O)c(C23CC(C2)C3)c1OOC=O | 1000 | C–H and O–O | C24H23N6O10Si, CO2 (carbon dioxide) and H |
| N#CNNN=NS(=O)(=O)PC(=O)O/N=N/[N+](=O)[O-] | 1000 | C–P, N–N and N–O | CH3N5O2PS, CO2, NO2 and N2 (nitrogen) |
| C1CCC([SiH2][SiH2]C2CCCCC2)CC1 | none up to 4000 | none | C12H26Si2 |
| SC1COC(S)COC(S)CO1 | 4000 | C–C, 2 C–H, 3 C–O and S–H | C2H4OS, CH4OS, C2H2S and CH2O |
| CC(C)PC#CP1(C#CPC(C)C)=NP(C#CPC(C)C)(C#CPC(C)C)=NP(C#CPC(C)C)(C#CPC(C)C)=N1 | 3200 | C–C, C–P and 2 P–H | C26H37N3P9, C3H7, CH3 and H |
| PCNNC1COCCOC(NNCP)CO1 | 3200 | 3 C–N, C–O and P–H | C7H16N2O3P, CH3P, H2N2 and H |
| O=C(N/C=C/P)OC1CCCC(OC(=O)N/C=C/P)C1 | 3200 | 2 C–N and 2 C–O | C6H10, 2 C2H5NP and 2 CO2 (carbon dioxide) |
| BNC(=O)[SiH2]C/C=C/C#CN | 4000 | C–N, 2 C–Si and Si–H | C5H6N, BH4N, CO and HSi |
| C=CC(F)(F)[SiH]1O[Si](C(F)(F)C=C)(C(F)(F)C=C)O[Si](C(F)(F)C=C)(C(F)(F)C=C)O1 | 2500 | C–F and C–Si | C12H13F9O3Si3 and C3H3F |
| Cl[SiH2]N=N[SiH2]N=N[SiH2]Cl | 1800 | 2 N–Si | Si2H4N2Cl, SiH2Cl and N2 |
| N#CSSC12CC3(SSC#N)CC(SSC#N)(C1)CC(SSC#N)(C2)C3 | 3200 | 2 C–S | C12H12N2S4 and 2 CNS2 |
| FC12C3C4C5C3C1(F)C5(F)C42F | none up to 4000 | none | C8H4F4 |


SMILES	first breaks at (K)	bonds broken	pieces
FC(F)(F)[Si](F)(CC1CCCCC1)PBr	2500	C–F and C–Si	C7H14BrF2PSi and CF2
O=C(NC(=O)C1C(O)C(Cl)C1C=CSSNNC1CC1)OOOP	1800	O–O	C11H15ClN3O5S2 and PH2O
C1CC1OOC1CC12CC2OOC1CC1	1800	4 C–C and 2 O–O	C5H6O2 and 2 C3H5O
BC12CC(Pc3ccc4c(c3)C3(PC56CC(B)(C5)C6)c5ccccc5C4c4ccccc43)(C1)C2	3200	2 B–C, 6 C–C, C–H and C–P	C25H21BP, C3H7BP and C2H2


SMILES                                                                                                  first breaks at (K)  bonds broken  pieces
CC(C)(C(F)(F)NO)S(=O)(=O)C(C)(C)C(F)(F)NO                                                               2500                 2 C–S         2 C4H8F2NO and SO2
CC(C)([SiH3])N=Nc1ccc2ccc3c(C#Cc4ccccc4)ccc4ccc1c2c43                                                   3200                 2 C–N         C24H13, C3H9Si and N2 (nitrogen)
N#CNNc1cc(NNC#N)c(NNC#N)s1                                                                              1800                 2 N–N         C5H5N5S and 2 CHN2
O=C(N[SiH3])NC(=O)c1cc2ccc3c(C(=O)NC(=O)N[SiH3])cc(C(=O)NC(=O)N[SiH3])c4ccc(c1C(=O)NC(=O)N[SiH3])c2c34  2500                 C–N and N–H   C23H23N7O7Si3 and CH3NOSi


| SMILES | first breaks at (K) | bonds broken | pieces |
| --- | --- | --- | --- |
| O=C(O)S(=O)(=O)NNC#CNS | 2500 | C–S, N–N, N–S and O–H | C2H3N2S, CO2, SO2, HN and H |
| CC(C)(SS)C12CC(C(F)(F)F)(C1)C2 | 3200 | 2 C–C and C–S | C9H12F3 and HS2 |
| O=CC#CN[SiH2]B1NB([SiH2]NC#CC=O)NB([SiH2]NC#CC=O)N1 | 4000 | 2 B–Si, N–H, 2 N–Si and 3 Si–H | C3H9B3N4OSi2, C3H3NOSi, C3H2NO and H |
| NOC(=O)COO[SiH2]OOCC(=O)ON | 3200 | 2 C–C, 2 N–O, 2 O–O and Si–H | SiH2O2, 2 CH2O, 2 H2N and 2 CO2 (carbon dioxide) |
| CC(C)(C(=O)O)C(F)(F)C1CC12CC2C(F)(F)C(C)(C)C(=O)O | 3200 | 3 C–C and C–H | C8H10F2O2, C4H7O2 and C3H3F2 |
| CNNC(=O)C1COC(C(C)(C)C(F)(F)CC(=O)O)COC(SSNC(F)(F)OC)CO1 | 4000 | 6 C–C, C–F, 5 C–H, 4 C–O, C–S, N–N, N–S and S–S | C5H4F2O2, CH3N, CH3O, CHFNO, CHNO and 10 other small pieces |
| O=C(O)NC(=O)C1CC(C(=O)C#CP)C1NC(=O)O | 2500 | 2 C–C | C6H6NO3P and C4H5NO3 |
| CC(C)(C)S[SiH](SC(C)(C)C)[Si](SC(C)(C)C)(SC(C)(C)C)SC(C)(C)C | 2500 | 2 C–S | C12H28S5Si2 and 2 C4H9 |
| O=C(O)N(C(=O)Cl)C1CC1 | 4000 | C–C, C–Cl, C–H and C–N | C4H6NO2, CO and Cl |
| FC(F)(F)/C=C/c1ccc(N2BNBN(C=COOC3CCCCC3)B2)cc1 | 1800 | O–O | C11H12B3F3N3O and C6H11O |
| CC(C)(C#CN1B(SCNBr)NB(CC23CC(C#CF)(C2)C3)N(Br)B1O)c1ccc(S)cc1 | 3200 | Br–N, B–N, 3 C–C and C–S | C18H18B3BrFN3OS2, CH3Br and CH3N |
| c1ccc(-c2ccc3c(c2)C2c4ccccc4C3(c3ccccc3)c3ccc(-c4ccccc4)cc32)cc1 | none up to 4000 | none | C38H26 |
| BN[SiH2]C1CC([SiH2]NB)CC([SiH2]NB)C1 | none up to 4000 | none | C6H24B3N3Si3 |
| NC(=O)[PH]1=N[PH2]=N[PH](C(N)=O)=N1 | 3200 | C–N, 2 C–P, N=P and N–H | P3H5N3, CHNO, H2N and CO (carbon monoxide) |
| ONPOC1COC(OPNO)COC(OPNO)CO1 | 3200 | 2 C–C, C–H, 3 C–O, 3 N–O, 3 O–P and P–H | PH3NO, C2H3O, PH2NO, CH2O2, CH3 and 4 other small pieces |
| O=C(O)c1c(P)csc1Br | 4000 | C~C, C~S, C–C, C–O and 2 P–H | C3BrP, CH2S, CO, HO and H |
| CO[SiH2]c1sc([SiH2]OC)c([SiH2]OC)c1[SiH2]OC | 4000 | C–Si | C7H15O3SSi3 and CH5OSi |
| O=Cc1ccc(NNNc2ccc(C=O)cc2)cc1 | 4000 | C–H and 2 N–N | C7H6NO, C7H5NO, HN and H |
| O=[N+]([O-])Bc1cc(B[N+](=O)[O-])c2cc(B[N+](=O)[O-])ccc2c1 | 2500 | 2 B–C, 3 B–N, 2 N=O and N–O | C10H6BO, 2 BHO and 3 NO |
| O=C(O)OC(=O)NNNNC12CC3(NNNNC(=O)OC(=O)O)CC(NNNNC(=O)OC(=O)O)(C1)CC(NNNNC(=O)OC(=O)O)(C2)C3 | 2500 | 4 C–O, 4 N–H, 7 N–N and O–H | C10H18N5, C2H2NO4, CH3N2O2, CH2O3, 2 CHNO and 7 other small pieces |